Computed tautomers (gas phase, 298.15 K, machine-learned potential, ±3 kJ/mol)

tautomer A: tautomer B | ΔH (A to B) (kJ/mol) | ΔG (A to B) (kJ/mol) | B at equilibrium (%)
O=C(NCc1ccccc1)OCC(F)(F)F: OC(=NCc1ccccc1)OCC(F)(F)F | 84 | 84 | <1
O=C(NCc1ccccc1)OCC1CC1: OC(=NCc1ccccc1)OCC1CC1 | 82 | 83 | <1